## Calculated enthalpies of homolysis (isolated molecules, 298.15 K, some bonds left out, ±1.8 kJ/mol)

### Sc1cc(Cc2ccccc2)on1

bond: radicals formed, enthalpy of homolysis (kJ/mol)
C-S: [SH] (sulfanyl radical) + [c]1cc(Cc2ccccc2)on1, 384.2
C-C: Sc1c[c]on1 + [CH2]c1ccccc1 (benzyl radical), 417.6
C-C: [CH2]c1cc(S)no1 + [c]1ccccc1 (phenyl radical), 380.5
S-H: [S]c1cc(Cc2ccccc2)on1 + [H] (hydrogen atom), 352.7
C-H: Sc1[c]c(Cc2ccccc2)on1 + [H] (hydrogen atom), 511.3
C-H: Sc1cc([CH]c2ccccc2)on1 + [H] (hydrogen atom), 344.2
C-H: Sc1cc(Cc2[c]cccc2)on1 + [H] (hydrogen atom), 472.7
C-H: Sc1cc(Cc2c[c]ccc2)on1 + [H] (hydrogen atom), 472.1
C-H: Sc1cc(Cc2cc[c]cc2)on1 + [H] (hydrogen atom), 473.0

### Sc1cc(S)on1

C-S: Sc1c[c]on1 + [SH] (sulfanyl radical), 389.2
S-H: [S]c1cc(S)no1 + [H] (hydrogen atom), 329.8

### Sc1ccon1

C-S: [SH] (sulfanyl radical) + [c]1ccon1, 384.8
S-H: [S]c1ccon1 + [H] (hydrogen atom), 353.9
C-H: Sc1[c]con1 + [H] (hydrogen atom), 510.5
C-H: Sc1c[c]on1 + [H] (hydrogen atom), 495.8

### [SiH3]c1cc(Br)no1

C-Si: [SiH3] + Brc1c[c]on1, 441.9
C-Br: [SiH3]c1c[c]no1 + [Br] (bromine atom), 347.6
Si-H: [SiH2]c1cc(Br)no1 + [H] (hydrogen atom), 380.5
C-H: [SiH3]c1[c]c(Br)no1 + [H] (hydrogen atom), 511.1